Calculated binding of pairs of molecules (isolated molecules, best geometry found, against the relaxed molecules far apart, from a machine-learned potential, ±0.1 kcal/mol)

pair                                           interaction energy (kcal/mol)  closest contact
CC#C[SiH2]OC with thiophene, c1ccsc1           -4.0                           H···H 2.72 Å
CC(=O)C(C)=S with N-methylacetamide, CNC(C)=O  -6.0                           H···O 2.54 Å